Computed proton affinities (isolated molecules, 298.15 K, ±0.02 eV)

CC(=O)CC(C)(C)C=O

ion formed	atom	proton affinity (eV)
CC(=[OH+])CC(C)(C)C=O	O	9.155

SCc1cccs1

ion formed	atom	proton affinity (eV)
[SH2+]Cc1cccs1	S	8.291

NNC1CCCCC1N

ion formed	atom	proton affinity (eV)
NNC1CCCCC1[NH3+]	N	10.222
NC1CCCCC1N[NH3+]	N	10.077
N[NH2+]C1CCCCC1N	N	10.028

CNNc1nnon1

ion formed	atom	proton affinity (eV)
C[NH2+]Nc1nnon1	N	8.768
CNNc1nno[nH+]1	N	8.597
CNNc1non[nH+]1	N	8.420
CN[NH2+]c1nnon1	N	8.173
CNNc1n[nH+]on1	N	7.804

CP(C)CCC=O

ion formed	atom	proton affinity (eV)
C[PH+](C)CCC=O	P	10.030

c1snc2c1CCCO2

ion formed	atom	proton affinity (eV)
c1s[nH+]c2c1CCCO2	N	9.584
c1snc2c1CCC[OH+]2	O	8.108

CC(=O)CC(C)Cl

ion formed	atom	proton affinity (eV)
CC(=[OH+])CC(C)Cl	O	8.659

COC(=O)C(=O)CS

ion formed	atom	proton affinity (eV)
COC(=O)C(=[OH+])CS	O	8.468
COC(=[OH+])C(=O)CS	O	8.463
COC(=O)C(=O)C[SH2+]	S	8.115
C[OH+]C(=O)C(=O)CS	O	7.717

O=C=Cc1ccccc1

ion formed	atom	proton affinity (eV)
[OH+]=C=Cc1ccccc1	O	7.100

CN(C)CN=CCS

ion formed	atom	proton affinity (eV)
C[NH+](C)CN=CCS	N	9.950
CN(C)C[NH+]=CCS	N	9.691

Oc1cc(F)on1

ion formed	atom	proton affinity (eV)
Oc1cc(F)o[nH+]1	N	8.580